Calculated geometry and vibrations (gas phase, Å, at the energy minimum)

C=CO[C@@H](/C=C\[C@H]1CO1)c1ccccc1, C13H14O2

29
C=CO[C@@H](/C=C\[C@H]1CO1)c1ccccc1 C13H14O2
H 3.6098 1.3766 1.6097
H -3.9904 -1.2876 0.2517
C -0.7983 2.1469 -2.0547
C 2.7414 0.7324 1.5143
O 2.7686 -0.0854 0.3451
H 0.1110 0.3150 -2.6503
H -1.3096 3.0450 -2.3708
C -0.3792 1.2334 -2.9305
C -0.1794 -1.4680 -0.3276
H -0.4506 -3.5924 -0.4467
C -0.9333 -2.6365 -0.2971
C -0.7936 -0.2310 -0.1469
C 0.0386 1.0350 -0.1355
H -2.8937 -3.4826 -0.0667
C 0.3235 1.4592 1.2751
C 2.9796 -0.7121 1.6132
O -0.6729 2.1366 -0.7039
H 0.8892 -1.5069 -0.4952
H 2.1657 -1.3470 1.9409
H -0.5263 1.9097 1.7749
H -2.6478 0.7888 0.1892
C -2.1690 -0.1730 0.0648
C 1.4634 1.3336 1.9555
H -0.5538 1.4200 -3.9779
C -2.3064 -2.5754 -0.0852
H 0.9615 0.8740 -0.6887
H 1.4903 1.7119 2.9716
H 3.9839 -1.0791 1.7781
C -2.9223 -1.3410 0.0936

Vibrational wavenumbers, cm⁻¹: 25, 54, 62, 74, 97, 130, 152, 176, 220, 260, 296, 347, 368, 410, 425, 495, 548, 615, 625, 639, 709, 713, 722, 742, 770, 789, 837, 863, 867, 900, 935, 944, 969, 989, 994, 998, 1008, 1017, 1023, 1050, 1057, 1096, 1100, 1119, 1164, 1172, 1179, 1196, 1216, 1233, 1263, 1283, 1301, 1330, 1346, 1359, 1379, 1413, 1446, 1456, 1488, 1525, 1530, 1634, 1652, 1680, 1724, 3108, 3112, 3125, 3147, 3169, 3176, 3178, 3182, 3190, 3197, 3203, 3206, 3213, 3274
Zero-point energy: 626 kJ/mol
Entropy at 298.15 K (vibrations below 60 cm^-1 counted as 60): 495.0 J/(mol K)
Rotational constants (GHz): 0.747, 0.504, 0.382

Cc1c2c(cc3c(Cl)cccc13)CCN2, C13H12ClN

27
Cc1c2c(cc3c(Cl)cccc13)CCN2 C13H12ClN
Cl -2.8396 2.0102 2.3960
H 1.6779 -2.5123 -1.1904
H 2.2877 -0.6963 -2.1270
H 1.8097 0.9607 -2.4310
C -0.9561 3.4327 1.1448
C -1.4198 -0.2843 0.9729
H -1.4209 4.2835 1.6197
C 2.0250 0.2408 -1.6409
C 0.1627 3.5901 0.3089
C -0.8244 -1.3450 0.3641
C -0.8971 1.0198 0.7564
H -1.4751 -3.1766 1.3563
H 1.6045 2.6445 -0.9292
H 0.7860 -3.6622 0.7239
C 0.1252 -3.4495 -0.1227
N 0.6960 -2.4104 -0.9920
C -1.1744 -2.8091 0.3782
C -1.4587 2.1742 1.3551
C 0.8440 0.0678 -0.7300
H -1.9862 -3.0019 -0.3260
C 0.7434 2.5019 -0.2933
H -0.0391 -4.3682 -0.6801
H 0.5638 4.5798 0.1427
C 0.3050 -1.1687 -0.4764
C 0.2349 1.1945 -0.0951
H 2.9030 0.5993 -1.1009
H -2.2776 -0.4153 1.6161

Vibrational wavenumbers, cm⁻¹: 75, 92, 122, 152, 178, 195, 203, 298, 307, 310, 334, 387, 434, 469, 483, 532, 543, 578, 588, 602, 664, 724, 742, 758, 804, 809, 861, 886, 899, 902, 915, 963, 982, 1030, 1050, 1055, 1079, 1088, 1108, 1146, 1186, 1195, 1217, 1232, 1257, 1283, 1318, 1340, 1356, 1392, 1412, 1419, 1442, 1470, 1482, 1494, 1496, 1512, 1530, 1544, 1635, 1649, 1689, 3006, 3032, 3046, 3093, 3111, 3120, 3124, 3190, 3207, 3209, 3216, 3599
Zero-point energy: 573 kJ/mol
Entropy at 298.15 K (vibrations below 60 cm^-1 counted as 60): 456.2 J/(mol K)
Rotational constants (GHz): 0.908, 0.419, 0.289

CS(=O)(=O)[C@@H](Cl)CCB(O)O, C4H10BClO4S

21
CS(=O)(=O)[C@@H](Cl)CCB(O)O C4H10BClO4S
O -0.1306 2.0925 2.0022
C -2.4873 1.0949 2.4764
H -1.4153 -0.7662 0.4111
H -2.4536 1.3733 3.5274
O 2.3019 -1.6061 -3.2417
B 2.0424 -0.9520 -2.0686
C 0.5850 -0.7512 -1.5015
H 3.9344 -0.6321 -1.8094
H 1.0133 0.9660 -0.2509
H -2.9047 1.8965 1.8772
C -0.8739 0.1764 0.3478
H 1.5171 -1.9250 -3.6859
S -0.8021 0.8300 2.0272
O 3.0979 -0.4565 -1.3726
H -3.0406 0.1681 2.3513
O -0.2930 -0.2482 2.8246
Cl -1.8226 1.2642 -0.6904
H 0.1060 -1.7311 -1.3989
C 0.5413 -0.0122 -0.1687
H 1.0940 -0.5699 0.5886
H -0.0094 -0.2114 -2.2450

Vibrational wavenumbers, cm⁻¹: 14, 45, 62, 87, 103, 170, 179, 200, 225, 257, 300, 347, 400, 416, 459, 488, 519, 520, 540, 634, 692, 742, 779, 796, 832, 964, 975, 987, 1006, 1030, 1056, 1075, 1163, 1182, 1200, 1240, 1282, 1339, 1352, 1371, 1387, 1414, 1432, 1458, 1464, 1465, 1488, 3013, 3054, 3066, 3066, 3098, 3122, 3167, 3192, 3853, 3897
Zero-point energy: 417 kJ/mol
Entropy at 298.15 K (vibrations below 60 cm^-1 counted as 60): 480.0 J/(mol K)
Rotational constants (GHz): 1.484, 0.406, 0.354

C/C(=C/O)CN, C4H9NO

15
C/C(=C/O)CN C4H9NO
H 0.8763 -1.1650 1.9371
H -0.9468 0.5254 1.4738
H 1.6200 -1.1527 -1.4237
H 0.0620 1.1559 -1.7944
N -0.6758 1.8090 -0.2194
C -0.8761 0.4813 0.3821
O 0.6533 0.4721 -2.1644
C 0.5192 -1.5714 0.9884
H -1.8382 0.1055 0.0229
H -1.4860 2.3931 -0.0671
H 0.1114 2.2685 0.2204
C 0.8562 -0.4286 -1.1727
C 0.2173 -0.4822 0.0039
H 1.2796 -2.2483 0.6031
H -0.3724 -2.1627 1.2100

Vibrational wavenumbers, cm⁻¹: 89, 204, 273, 281, 298, 336, 426, 476, 610, 812, 823, 883, 931, 991, 1031, 1065, 1073, 1176, 1197, 1223, 1332, 1363, 1422, 1436, 1482, 1487, 1510, 1513, 1651, 1731, 2999, 3017, 3040, 3069, 3117, 3184, 3493, 3507, 3594
Zero-point energy: 348 kJ/mol
Entropy at 298.15 K (vibrations below 60 cm^-1 counted as 60): 338.8 J/(mol K)
Rotational constants (GHz): 4.293, 3.310, 1.975